## Computed bonds broken and formed (isolated molecules, 298.15 K, bond dissociation enthalpies in kJ/mol, ±2 kJ/mol)

C#CCNS(=O)(=O)CC(=O)OC + hydrogen ([H][H]) → CNS(=O)(=O)CC(=O)OC + acetylene (C#C); broken C-C in C#CCNS(=O)(=O)CC(=O)OC 496, H-H in hydrogen ([H][H]) 435; formed C-H in CNS(=O)(=O)CC(=O)OC 401, C-H in acetylene (C#C) 557; ΔH 931 - 958 = -27 kJ/mol